# Enthalpies of isomers (computed, gas phase, 298.15 K)

## C5H6BF3O3 (±0.9 kJ/mol)

isomer: ΔH relative to the lowest isomer listed (kJ/mol)
O=C[C@H](/C=C\C(F)(F)F)B(O)O: 6.0
O=C[C@H](/C=C/C(F)(F)F)B(O)O: 0.0

## C17H24N4S (±1.3 kJ/mol)

C#C[C@H](CCC1CCCCC1)[C@@H]1C[C@@H](/N=C/c2nnns2)C1: 5.8
C#C[C@H](CCC1CCCCC1)[C@@H]1C[C@H](/N=C\c2nnns2)C1: 40.4
C#C[C@H](CCC1CCCCC1)[C@@H]1C[C@@H](/N=C\c2nnns2)C1: 19.4
C#C[C@H](CCC1CCCCC1)[C@@H]1C[C@H](/N=C/c2nnns2)C1: 0.0

## C12H14N2O6 (±4 kJ/mol)

O=C(O)[C@]12CCCC[C@@]1(C(=O)Oc1nnco1)OCC2: 0.0
CN(/C=N/OC(=O)O)c1ccc(C(=O)O)cc1CCO: 22.3
COC(=O)[C@]1([C@H](CO)C(=O)O)C[C@@H]1/C=C/c1nnco1: 89.8